## Conformers (calculated, gas phase, atoms numbered as in the SMILES, hydrogens last, machine-learned potential, ±0.1 kcal/mol)

### COC(=O)[C@H]1CC[C@@H]1c1ccccc1

conformer: shape | ΔE (kcal/mol)
1: C1-O2-C3-O4 -1°; O2-C3-C5-C6 146°; C7-C8-C9-C10 -139° | 0.00
2: C1-O2-C3-O4 0°; O2-C3-C5-C6 138°; C7-C8-C9-C10 -142° | 0.03
3: C1-O2-C3-O4 0°; O2-C3-C5-C6 126°; C7-C8-C9-C10 -49° | 0.07
4: C1-O2-C3-O4 0°; O2-C3-C5-C6 119°; C7-C8-C9-C10 -49° | 0.07
5: C1-O2-C3-O4 1°; O2-C3-C5-C6 78°; C7-C8-C9-C10 12° | 0.18

### COC(=O)[C@H]1CC[C@@H]1c1ccco1

1: C1-O2-C3-O4 0°; O2-C3-C5-C6 113°; C7-C8-C9-C10 133° | 0.00
2: C1-O2-C3-O4 0°; O2-C3-C5-C6 121°; C7-C8-C9-C10 129° | 0.00
3: C1-O2-C3-O4 -1°; O2-C3-C5-C6 139°; C7-C8-C9-C10 -1° | 0.72
4: C1-O2-C3-O4 1°; O2-C3-C5-C6 91°; C7-C8-C9-C10 132° | 1.71

### CO[C@H]1CC[C@@H]1B(O)O

1: C1-O2-C3-C4 74°; C5-C6-B7-O8 23°; C6-B7-O8-H19 -180°; C6-B7-O9-H20 0° | 0.00
2: C1-O2-C3-C4 75°; C5-C6-B7-O8 -156°; C6-B7-O8-H19 0°; C6-B7-O9-H20 1° | 1.85
3: C1-O2-C3-C4 77°; C5-C6-B7-O8 -91°; C6-B7-O8-H19 177°; C6-B7-O9-H20 4° | 3.28
4: C1-O2-C3-C4 -176°; C5-C6-B7-O8 176°; C6-B7-O8-H19 -3°; C6-B7-O9-H20 -177° | 3.31
5: C1-O2-C3-C4 73°; C5-C6-B7-O8 -70°; C6-B7-O8-H19 179°; C6-B7-O9-H20 -178° | 4.17

### CO[C@H]1CC[C@H]1C=O

1: C1-O2-C3-C4 71°; C5-C6-C7-O8 -5° | 0.00
2: C1-O2-C3-C4 -180°; C5-C6-C7-O8 -148° | 0.19
3: C1-O2-C3-C4 80°; C5-C6-C7-O8 -15° | 1.59
4: C1-O2-C3-C4 175°; C5-C6-C7-O8 -132° | 2.26

### CO[C@H]1CC[C@@H]1C=O

1: C1-O2-C3-C4 -178°; C5-C6-C7-O8 -26° | 0.00
2: C1-O2-C3-C4 74°; C5-C6-C7-O8 4° | 0.19
3: C1-O2-C3-C4 -49°; C5-C6-C7-O8 -4° | 2.16

### CO[C@H]1CC[C@H]1CN

1: C1-O2-C3-C4 71°; C5-C6-C7-N8 173°; C6-C7-N8-H20 -56°; hydrogen bond N8-H···O2 2.26 Å | 0.00
2: C1-O2-C3-C4 172°; C5-C6-C7-N8 47°; C6-C7-N8-H20 73° | 0.57
3: C1-O2-C3-C4 80°; C5-C6-C7-N8 169°; C6-C7-N8-H20 -72° | 1.07
4: C1-O2-C3-C4 72°; C5-C6-C7-N8 -71°; C6-C7-N8-H20 -65° | 1.23
5: C1-O2-C3-C4 74°; C5-C6-C7-N8 -75°; C6-C7-N8-H20 59° | 1.33